Calculated reaction energies (gas phase, 298.15 K, ±0.5 kcal/mol)

reaction	heat of reaction (kcal/mol)	Gibbs energy of reaction (kcal/mol)	log10 K
NC(=O)C1OC1F + O (water) ⇌ N (ammonia) + O=C(O)C1OC1F	4.7	4.5	-3.3
NC(=O)C1OC1F + O (water) ⇌ NC(=O)C(O)C(O)F	-30.5	-19.0	13.9
NC(=O)C1OC1F + C (methane) ⇌ CC1OC1F + NC=O (formamide)	6.5	4.0	-2.9
NC(=O)C1OC1F + ClCl (chlorine) ⇌ NC(=O)C1(Cl)OC1F + Cl (hydrogen chloride)	-26.1	-25.6	18.8
NC(=O)C1OC1F + ClCl (chlorine) ⇌ NC(=O)C1OC1(F)Cl + Cl (hydrogen chloride)	-27.1	-26.5	19.5